**Conformers (computed, isolated molecules, atoms numbered as in the SMILES, hydrogens last, ±0.4 kJ/mol)**

CP(C)(=O)[C@H]1C[C@H](Br)CO1

conformer: shape, energy above the lowest (kJ/mol)
1: C1-P2-C5-C6 77°, 0.00
2: C1-P2-C5-C6 -70°, 1.16
3: C1-P2-C5-C6 82°, 1.52
4: C1-P2-C5-C6 -173°, 2.61
5: C1-P2-C5-C6 46°, 16.40

CP(C)(=O)[C@H]1C[C@@H](Br)CO1

1: C1-P2-C5-C6 -67°, 0.00
2: C1-P2-C5-C6 -67°, 1.30
3: C1-P2-C5-C6 73°, 3.05
4: C1-P2-C5-C6 49°, 14.51

N#CCCCCF

1: C2-C3-C4-C5 -62°; C3-C4-C5-C6 -180°; C4-C5-C6-F7 61°, 0.00
2: C2-C3-C4-C5 55°; C3-C4-C5-C6 57°; C4-C5-C6-F7 54°, 0.62
3: C2-C3-C4-C5 -179°; C3-C4-C5-C6 -178°; C4-C5-C6-F7 63°, 3.44
4: C2-C3-C4-C5 -176°; C3-C4-C5-C6 -69°; C4-C5-C6-F7 69°, 4.25
5: C2-C3-C4-C5 63°; C3-C4-C5-C6 -179°; C4-C5-C6-F7 -177°, 5.02

CS(=O)(=O)[C@H]1CCC(=O)[C@H](C(F)(F)F)C1

1: C1-S2-C5-C6 166°; C8-C10-C11-F12 -62°, 0.00
2: C1-S2-C5-C6 173°; C8-C10-C11-F12 -65°, 1.16
3: C1-S2-C5-C6 64°; C8-C10-C11-F12 -63°, 2.57
4: C1-S2-C5-C6 -60°; C8-C10-C11-F12 175°, 5.61
5: C1-S2-C5-C6 69°; C8-C10-C11-F12 -176°, 11.39

CS(=O)(=O)[C@H]1CCC(=O)[C@@H](C(F)(F)F)C1

1: C1-S2-C5-C6 174°; C8-C10-C11-F12 63°, 0.00
2: C1-S2-C5-C6 -64°; C8-C10-C11-F12 63°, 0.74
3: C1-S2-C5-C6 62°; C8-C10-C11-F12 -59°, 1.59
4: C1-S2-C5-C6 179°; C8-C10-C11-F12 -64°, 8.71
5: C1-S2-C5-C6 61°; C8-C10-C11-F12 -63°, 10.05

C#CC/C=N\OC(=O)CC#C

1: C2-C3-C4-N5 -179°; C4-N5-O6-C7 180°; N5-O6-C7-O8 180°; O6-C7-C9-C10 180°, 0.00
2: C2-C3-C4-N5 -180°; C4-N5-O6-C7 -175°; N5-O6-C7-O8 -174°; O6-C7-C9-C10 70°, 0.87
3: C2-C3-C4-N5 -178°; C4-N5-O6-C7 174°; N5-O6-C7-O8 -1°; O6-C7-C9-C10 26°, 0.93
4: C2-C3-C4-N5 -176°; C4-N5-O6-C7 172°; N5-O6-C7-O8 -1°; O6-C7-C9-C10 44°, 0.97